## Enthalpies of isomers, calculated (gas phase, 298.15 K)

### C11H12O2 (±1 kJ/mol)

isomer                     relative enthalpy (kJ/mol)
CC(=O)/C(=C\c1ccco1)C1CC1  8
CC(=O)/C(=C/c1ccco1)C1CC1  0

### C12H12O3 (±3 kJ/mol)

isomer                              relative enthalpy (kJ/mol)
C#CCOC(=O)Cc1ccc(OC)cc1             189
C#CCC(=O)OCc1ccc(OC)cc1             182
O=CC[C@@H](Cc1ccco1)c1ccco1         132
c1ccc(OCOCc2ccco2)cc1               122
O=C(O)/C=C/[C@@H]1C[C@H]1Oc1ccccc1  95
O=C[C@@H]1CC[C@@H](Oc2ccccc2)C1=O   59
COc1ccc(/C=C/C=C/C(=O)O)cc1         40
CC(=O)CC(=O)C(=O)c1ccc(C)cc1        0

### C11H14N2O2 (±1 kJ/mol)

isomer                     relative enthalpy (kJ/mol)
CC(C)CC(=O)O/N=C\c1ccncc1  11
CC(C)CC(=O)O/N=C/c1ccncc1  0

### C8H8N2O3 (±1 kJ/mol)

isomer                 relative enthalpy (kJ/mol)
COC(=O)O/N=C\c1ccccn1  12
COC(=O)O/N=C/c1ccccn1  0

### C11H14N6O4S3 (±4 kJ/mol)

isomer                                                  relative enthalpy (kJ/mol)
CCCSc1nnc(S)c([C@@H](NS(=O)(=O)c2conn2)C(C)=O)n1        266
Nc1ccc(NS(=O)(=O)[C@@H]2c3nnsc3C[C@@H]2S(N)(=O)=O)cc1N  0

### C4H6N6O2 (±0.9 kJ/mol)

isomer                relative enthalpy (kJ/mol)
CC(=O)Nc1nnnn1/C=N\O  12
CC(=O)Nc1nnnn1/C=N/O  0

### C17H21NO4S (±4 kJ/mol)

isomer                                                       relative enthalpy (kJ/mol)
COc1cc(CN(CCO)c2ccccc2)ccc1S(C)(=O)=O                        78
Cc1ccc(OCc2ccccc2S(C)(=O)=O)c(N)c1CCO                        4
CC(=O)[C@@H]1Cc2cccc(/C=N/[C@@H]3CC[C@H](S(C)(=O)=O)O3)c2C1  0

### C6H10FNO (±1.7 kJ/mol)

isomer                relative enthalpy (kJ/mol)
C=C(F)CO/C=C/CN       83
C=C(CF)CO/C=C\N       75
C=C[C@@H](CF)OC(C)=N  0